**Bond lengths and angles, calculated (gas phase, atoms numbered as in the SMILES, hydrogens last)**

CC(=O)c1cc2cccc(S(=O)(=O)Nc3ccccc3)c2nn1:

bond: length (Å)
- C1-C2: 1.499
- C2=O3: 1.213
- C2-C4: 1.502
- C4:C5: 1.375
- C5:C6: 1.398
- C6:C7: 1.420
- C7:C8: 1.366
- C8:C9: 1.418
- C9:C10: 1.368
- C10-S11: 1.777
- S11=O12: 1.425
- S11=O13: 1.422
- S11-N14: 1.639
- N14-C15: 1.425
- C15:C16: 1.393
- C16:C17: 1.390
- C17:C18: 1.391
- C18:C19: 1.390
- C19:C20: 1.390
- C10:C21: 1.426
- C21:N22: 1.361
- N22:N23: 1.302
- N23:C4: 1.355
- C21:C6: 1.415
- C20:C15: 1.394

angle: value (degrees)
- C1-C2-O3: 123.1
- C1-C2-C4: 117.9
- O3-C2-C4: 119.0
- C2-C4-C5: 120.2
- C2-C4-N23: 116.6
- C5-C4-N23: 123.2
- C4-C5-C6: 117.8
- C5-C6-C7: 123.8
- C5-C6-C21: 116.2
- C7-C6-C21: 120.0
- C6-C7-C8: 119.8
- C7-C8-C9: 120.6
- C8-C9-C10: 120.8
- C9-C10-S11: 118.5

O=C(NC1CCCCC1)c1ccccc1:

bond: length (Å)
- O1=C2: 1.221
- C2-N3: 1.358
- N3-C4: 1.453
- C4-C5: 1.522
- C5-C6: 1.526
- C6-C7: 1.525
- C7-C8: 1.525
- C8-C9: 1.525
- C2-C10: 1.498
- C10:C11: 1.395
- C11:C12: 1.390
- C12:C13: 1.390
- C13:C14: 1.392
- C14:C15: 1.388
- C9-C4: 1.526
- C15:C10: 1.394

angle: value (degrees)
- O1-C2-N3: 122.4
- O1-C2-C10: 121.5
- N3-C2-C10: 116.1
- C2-N3-C4: 121.2
- N3-C4-C5: 109.7
- N3-C4-C9: 111.8
- C5-C4-C9: 111.1
- C4-C5-C6: 111.1
- C5-C6-C7: 111.4
- C6-C7-C8: 110.8
- C7-C8-C9: 111.0
- C8-C9-C4: 110.9
- C2-C10-C11: 123.1
- C2-C10-C15: 117.3

CC(=O)N[C@H]1CC[C@H](C(F)(F)F)CC1:

bond: length (Å)
- C1-C2: 1.509
- C2=O3: 1.219
- C2-N4: 1.359
- N4-C5: 1.450
- C5-C6: 1.521
- C6-C7: 1.525
- C7-C8: 1.528
- C8-C9: 1.508
- C9-F10: 1.340
- C9-F11: 1.340
- C9-F12: 1.341
- C8-C13: 1.527
- C13-C14: 1.524
- C14-C5: 1.526

angle: value (degrees)
- C1-C2-O3: 122.2
- C1-C2-N4: 115.8
- O3-C2-N4: 122.1
- C2-N4-C5: 121.6
- N4-C5-C6: 109.8
- N4-C5-C14: 111.8
- C6-C5-C14: 110.8
- C5-C6-C7: 111.1
- C6-C7-C8: 110.8
- C7-C8-C9: 110.9
- C7-C8-C13: 110.9
- C9-C8-C13: 111.4
- C8-C9-F10: 112.3
- C8-C9-F11: 111.8

O=C(O)N(CF)C(F)(F)F:

bond: length (Å)
- O1=C2: 1.200
- C2-O3: 1.336
- C2-N4: 1.392
- N4-C5: 1.431
- C5-F6: 1.378
- N4-C7: 1.426
- C7-F8: 1.327
- C7-F9: 1.329
- C7-F10: 1.328

angle: value (degrees)
- O1-C2-O3: 124.7
- O1-C2-N4: 123.6
- O3-C2-N4: 111.7
- C2-N4-C5: 117.0
- C2-N4-C7: 121.3
- C5-N4-C7: 119.8
- N4-C5-F6: 110.6
- N4-C7-F8: 111.7
- N4-C7-F9: 112.7
- N4-C7-F10: 109.0
- F8-C7-F9: 107.7
- F8-C7-F10: 107.8
- F9-C7-F10: 107.8

O=C=C(CCCl)[N+](=O)[O-]:

bond: length (Å)
- O1=C2: 1.148
- C2=C3: 1.334
- C3-C4: 1.492
- C4-C5: 1.519
- C5-Cl6: 1.784
- C3-N7: 1.428
- N7=O8: 1.229
- N7-O9: 1.223

angle: value (degrees)
- O1-C2-C3: 177.0
- C2-C3-C4: 125.0
- C2-C3-N7: 113.7
- C4-C3-N7: 121.1
- C3-C4-C5: 113.3
- C4-C5-Cl6: 110.5
- C3-N7-O8: 117.4
- C3-N7-O9: 117.3
- O8-N7-O9: 125.3

O=CC[C@@H](O)Cc1ccccc1:

bond: length (Å)
- O1=C2: 1.211
- C2-C3: 1.500
- C3-C4: 1.520
- C4-O5: 1.416
- C4-C6: 1.523
- C6-C7: 1.503
- C7:C8: 1.394
- C8:C9: 1.392
- C9:C10: 1.390
- C10:C11: 1.392
- C11:C12: 1.390
- C12:C7: 1.396

angle: value (degrees)
- O1-C2-C3: 124.2
- C2-C3-C4: 113.2
- C3-C4-O5: 110.9
- C3-C4-C6: 112.1
- O5-C4-C6: 106.7
- C4-C6-C7: 112.7
- C6-C7-C8: 121.2
- C6-C7-C12: 120.3
- C8-C7-C12: 118.4
- C7-C8-C9: 120.9
- C8-C9-C10: 120.1
- C9-C10-C11: 119.6
- C10-C11-C12: 120.1
- C11-C12-C7: 120.9